Computed proton affinity by substituent (isolated molecules, 298.15 K, ±0.6 kcal/mol):

substituent: molecule, product, proton affinity (kcal/mol)
4-methylphenyl: C#CCC(CN)Cc1ccc(C)cc1, C#CCC(C[NH3+])Cc1ccc(C)cc1, 230.7
cyclopropyl: C#CCC(CN)CC1CC1, C#CCC(C[NH3+])CC1CC1, 228.5
H: C#CCC(C)CN, C#CCC(C)C[NH3+], 225.0
propynyl: C#CCC(CN)CC#CC, C#CCC(C[NH3+])CC#CC, 229.7
dimethylphosphino: C#CCC(CN)CP(C)C, C#CCC(C[NH3+])CP(C)C, 231.4
benzyl: C#CCC(CN)CCc1ccccc1, C#CCC(C[NH3+])CCc1ccccc1, 232.0